# Reaction energies, calculated (gas phase, 298.15 K, ±2 kJ/mol)

{"reaction": "CC(C)C(C)(O)O + chlorine, ClCl -> CC(CCl)C(C)(O)O + hydrogen chloride, Cl", "type": "chlorination of a saturated carbon", "delta_h_kj_per_mol": -122.3, "gibbs_energy_of_reaction_kj_per_mol": -118.6, "log10_k": 20.8}
{"reaction": "CC(C)C(C)(O)O + methane, C -> ethane, CC + CC(C)C(O)O", "type": "exchange of groups with methane", "delta_h_kj_per_mol": 30.4, "gibbs_energy_of_reaction_kj_per_mol": 25.0, "log10_k": -4.4}
{"reaction": "CC(C)C(C)(O)O -> C=C(O)C(C)C + water, O", "type": "loss of water", "delta_h_kj_per_mol": 69.3, "gibbs_energy_of_reaction_kj_per_mol": 20.7, "log10_k": -3.6}
{"reaction": "CC(C)C(C)(O)O + methane, C -> CC(C)(O)O + propane, CCC", "type": "exchange of groups with methane", "delta_h_kj_per_mol": 13.0, "gibbs_energy_of_reaction_kj_per_mol": 6.8, "log10_k": -1.2}
{"reaction": "CC(C)C(O)(O)CC=O + hydrogen cyanide, C#N -> CC(C)C(O)(O)CC(O)C#N", "type": "addition of hydrogen cyanide to the carbonyl group", "delta_h_kj_per_mol": -61.4, "gibbs_energy_of_reaction_kj_per_mol": -12.5, "log10_k": 2.2}
{"reaction": "CC(C)C(O)(O)CC=O -> CC(C)=C(O)CC=O + water, O", "type": "loss of water", "delta_h_kj_per_mol": 68.0, "gibbs_energy_of_reaction_kj_per_mol": 15.8, "log10_k": -2.8}
{"reaction": "CC(C)C(O)(O)CC=O -> CC(C)C(O)=CC=O + water, O", "type": "loss of water", "delta_h_kj_per_mol": 12.9, "gibbs_energy_of_reaction_kj_per_mol": -34.1, "log10_k": 6.0}
{"reaction": "CC(C)C(O)(O)CC=O + hydrogen, [H][H] -> CC(C)C(O)(O)CCO", "type": "hydrogenation of the C=O bond", "delta_h_kj_per_mol": -75.4, "gibbs_energy_of_reaction_kj_per_mol": -38.9, "log10_k": 6.8}
{"reaction": "CC(C)C(O)(O)CCN + methane, C -> ethane, CC + CCC(O)(O)CCN", "type": "exchange of groups with methane", "delta_h_kj_per_mol": 14.1, "gibbs_energy_of_reaction_kj_per_mol": 9.4, "log10_k": -1.6}
{"reaction": "CC(C)C(O)(O)CCN + chlorine, ClCl -> CC(C)C(O)(O)C(Cl)CN + hydrogen chloride, Cl", "type": "chlorination of a saturated carbon", "delta_h_kj_per_mol": -117.3, "gibbs_energy_of_reaction_kj_per_mol": -112.8, "log10_k": 19.8}
{"reaction": "CC(C)C(O)(O)CCN -> CC(C)C(O)=CCN + water, O", "type": "loss of water", "delta_h_kj_per_mol": 60.3, "gibbs_energy_of_reaction_kj_per_mol": 10.3, "log10_k": -1.8}
{"reaction": "CC(C)C(O)(O)CCN + chlorine, ClCl -> CC(C)(Cl)C(O)(O)CCN + hydrogen chloride, Cl", "type": "chlorination of a saturated carbon", "delta_h_kj_per_mol": -135.6, "gibbs_energy_of_reaction_kj_per_mol": -130.1, "log10_k": 22.8}